Molecules in contact, computed (isolated molecules, best geometry found, against the relaxed molecules far apart, from a machine-learned potential, ±0.004 eV):

pair: energy gained on contact (eV); closest contact
tetrahydrofuran, C1CCOC1 with nitrogen, N#N: 0.064; H···N 2.86 Å

15
C1CCOC1 and N#N, energy gained on contact 0.064 eV
C 0.449 0.097 -1.370
C 1.188 0.008 -0.039
C 0.324 0.900 0.838
O -1.015 0.737 0.368
C -1.001 0.093 -0.908
H 0.673 -0.722 -2.051
H 0.685 1.038 -1.868
H 1.171 -1.018 0.332
H 2.221 0.343 -0.090
H 0.352 0.633 1.893
H 0.617 1.949 0.737
H -1.374 -0.928 -0.795
H -1.668 0.636 -1.576
N -1.308 -1.610 2.741
N -1.313 -2.157 1.789